Acidities, calculated (isolated molecules, 298.15 K, ±2 kJ/mol)

CS(=O)CCl

ion formed	atom	deprotonation enthalpy (kJ/mol)
CS(=O)[CH-]Cl	C	1521.6
[CH2-]S(=O)CCl	C	1536.5

CON1CCC(CO)C1

ion formed	atom	deprotonation enthalpy (kJ/mol)
CON1CCC(C[O-])C1	O	1554.2

NCc1ccc(S)nn1

ion formed	atom	deprotonation enthalpy (kJ/mol)
NCc1ccc([S-])nn1	S	1396.1
[NH-]Cc1ccc(S)nn1	N	1595.3

C#CCC1CC1C

ion formed	atom	deprotonation enthalpy (kJ/mol)
[C-]#CCC1CC1C	C	1584.6

O=CCc1ccc2cc(F)cnc2n1

ion formed	atom	deprotonation enthalpy (kJ/mol)
O=C[CH-]c1ccc2cc(F)cnc2n1	C	1403.6

CC(=O)c1nc(C=O)c[nH]1

ion formed	atom	deprotonation enthalpy (kJ/mol)
CC(=O)c1nc(C=O)c[n-]1	N	1380.3
[CH2-]C(=O)c1nc(C=O)c[nH]1	C	1463.8

CN(C)N1CCOC(C=O)C1

ion formed	atom	deprotonation enthalpy (kJ/mol)
CN(C)N1CCO[C-](C=O)C1	C	1517.3

CCCCc1cccc(CN)c1

ion formed	atom	deprotonation enthalpy (kJ/mol)
CCCCc1cccc(C[NH-])c1	N	1635.5

C=C(C)C(N)COC(C)=O

ion formed	atom	deprotonation enthalpy (kJ/mol)
C=C(C)C(N)COC([CH2-])=O	C	1533.4
C=C(C)C([NH-])COC(C)=O	N	1608.2